Conformers, computed (gas phase, atoms numbered as in the SMILES, hydrogens last, from a machine-learned potential, ±0.1 kcal/mol)

ClC/N=C\C=C\c1cccs1:

conformer: shape | relative energy (kcal/mol)
1: Cl1-C2-N3-C4 -72°; N3-C4-C5-C6 -179°; C5-C6-C7-C8 180° | 0.00
2: Cl1-C2-N3-C4 -73°; N3-C4-C5-C6 -178°; C5-C6-C7-C8 5° | 0.98
3: Cl1-C2-N3-C4 179°; N3-C4-C5-C6 -180°; C5-C6-C7-C8 0° | 2.45
4: Cl1-C2-N3-C4 -98°; N3-C4-C5-C6 39°; C5-C6-C7-C8 -178° | 3.43
5: Cl1-C2-N3-C4 -98°; N3-C4-C5-C6 39°; C5-C6-C7-C8 5° | 4.73

Cl/N=C/C=C/Br:

1: N2-C3-C4-C5 -180° | 0.00
2: N2-C3-C4-C5 0° | 2.60

Cl/N=C\C=C\Br:

1: N2-C3-C4-C5 -179° | 0.00
2: N2-C3-C4-C5 0° | 3.79

Cl/N=C/C=C\C1CC1:

1: N2-C3-C4-C5 5°; C4-C5-C6-C7 -145° | 0.00
2: N2-C3-C4-C5 -179°; C4-C5-C6-C7 -74° | 0.39
3: N2-C3-C4-C5 180°; C4-C5-C6-C7 36° | 1.35
4: N2-C3-C4-C5 -29°; C4-C5-C6-C7 -25° | 4.48

Cl/N=C\C=C/C1CC1:

1: N2-C3-C4-C5 177°; C4-C5-C6-C7 -48° | 0.00
2: N2-C3-C4-C5 -177°; C4-C5-C6-C7 -74° | 0.11
3: N2-C3-C4-C5 -180°; C4-C5-C6-C7 -36° | 1.10

Cl/N=C/C=C\[C@H]1CO1:

1: N2-C3-C4-C5 -178°; C4-C5-C6-C7 149° | 0.00
2: N2-C3-C4-C5 180°; C4-C5-C6-C7 -78° | 0.28
3: N2-C3-C4-C5 -22°; C4-C5-C6-C7 136° | 1.33